Deprotonation enthalpy by substituent, computed (isolated molecules, 298.15 K, ±0.4 kcal/mol)

substituent	molecule	product	deprotonation enthalpy (kcal/mol)
2-thienyl	CCc1cc(-c2cccs2)[nH]n1	CCc1cc(-c2cccs2)[n-]n1	345.2
acetamido	CCc1cc(NC(C)=O)[nH]n1	CCc1cc(NC(C)=O)[n-]n1	345.4
propynyl	CC#Cc1cc(CC)n[nH]1	CC#Cc1cc(CC)n[n-]1	349.9
cyclopropyl	CCc1cc(C2CC2)[nH]n1	CCc1cc(C2CC2)[n-]n1	353.1
H	CCc1cc[nH]n1	CCc1cc[n-]n1	354.8